Computed proton affinities (isolated molecules, 298.15 K, ±1.8 kJ/mol):

CC1C=CCCC1C(=O)O:

ion formed: atom, proton affinity (kJ/mol)
CC1C=CCCC1C(O)=[OH+]: O, 842

CSC=O:

CSC=[OH+]: O, 804
C[SH+]C=O: S, 744